**Calculated electron affinities of radicals (gas phase, 298.15 K, from a machine-learned potential, ±0.018 eV)**

radical: anion, electron affinity (eV)
CC(Cl)C[S]: CC(Cl)C[S-], 2.436
CC(F)C[S]: CC(F)C[S-], 2.323
CC(N)[CH]C(N)=O: CC(N)[CH-]C(N)=O, 1.669
CC(N)CC([NH])=O: CC(N)CC([NH-])=O, 2.957
CC([NH])CCN: CC([NH-])CCN, 1.175
CC(N)CC[NH]: CC(N)CC[NH-], 1.033
CC([NH])CN(C)C: CC([NH-])CN(C)C, 0.894
CC(N)C[S]: CC(N)C[S-], 2.198
CC([NH])C[N+](=O)[O-]: CC([NH-])C[N+](=O)[O-], 1.621
CC([O])CBr: CC([O-])CBr, 2.508
CC([O])CC(F)(F)F: CC([O-])CC(F)(F)F, 2.369
CC(O)C[S]: CC(O)C[S-], 2.424